Isomers, calculated (isolated molecules, 298.15 K):

**C12H22N2O5S2 (±0.9 kcal/mol)**

| isomer | enthalpy above the lowest of these (kcal/mol) |
| --- | --- |
| CO[C@H]([C@H]1CC[C@H]2SCN[C@@H]2C[C@@H]1S(N)(=O)=O)[C@H](O)C=O | 0.0 |
| CCOC(=O)[C@]1(NO)SC[C@](N)(CO)[C@H]2CCOC[C@@H]2S1 | 21.7 |

**C6H9NO4 (±0.5 kcal/mol)**

| isomer | enthalpy above the lowest of these (kcal/mol) |
| --- | --- |
| NC(=O)[C@H]1CO[C@@H](C(=O)O)C1 | 0.0 |
| C=C(C)N(CC(=O)O)C(=O)O | 1.8 |
| C=CCN(C(=O)O)C(=O)OC | 6.0 |
| COC(=O)[C@H]1C[C@H](N)C(=O)O1 | 11.3 |
| CC(=O)O[C@H]1C[N@]1CC(=O)O | 29.0 |
| COCCC(=O)/C=C/[N+](=O)[O-] | 110.4 |

**C18H25N2O3P (±0.3 kcal/mol)**

| isomer | enthalpy above the lowest of these (kcal/mol) |
| --- | --- |
| CP(C)[C@H]1C[C@H]2[C@@H]1OCC[C@H]2NN[C@H](O)c1ccc2cocc2c1 | 0.0 |
| CP(C)[C@H]1C[C@H]2[C@H]1OCC[C@@H]2NN[C@@H](O)c1ccc2cocc2c1 | 6.9 |
| CP(C)[C@H]1C[C@H]2[C@H]1OCC[C@H]2NN[C@@H](O)c1ccc2cocc2c1 | 8.3 |
| CP(C)[C@H]1C[C@H]2[C@H]1OCC[C@H]2NN[C@H](O)c1ccc2cocc2c1 | 8.4 |

**C8H4N2O (±0.5 kcal/mol)**

| isomer | enthalpy above the lowest of these (kcal/mol) |
| --- | --- |
| N#Cc1ccc2ncoc2c1 | 0.0 |
| N#Cc1ccc(C#[N+][O-])cc1 | 55.7 |